# Conformers (calculated, gas phase, atoms numbered as in the SMILES, hydrogens last, ±0.4 kJ/mol)

## CCn1nc(C(C)(C)[C@@H](C)CCl)c(C(C)C)c1[C@@H](C)CCl

| conformer | shape | relative energy (kJ/mol) |
| --- | --- | --- |
| 1 | C1-C2-N3-N4 57°; N4-C5-C6-C7 -120°; C5-C6-C9-C10 173°; C6-C9-C11-Cl12 161°; C5-C13-C14-C15 109° | 0.0 |
| 2 | C1-C2-N3-N4 -76°; N4-C5-C6-C7 5°; C5-C6-C9-C10 55°; C6-C9-C11-Cl12 166°; C5-C13-C14-C15 -122° | 3.0 |
| 3 | C1-C2-N3-N4 70°; N4-C5-C6-C7 -138°; C5-C6-C9-C10 -63°; C6-C9-C11-Cl12 79°; C5-C13-C14-C15 125° | 8.2 |
| 4 | C1-C2-N3-N4 95°; N4-C5-C6-C7 18°; C5-C6-C9-C10 48°; C6-C9-C11-Cl12 163°; C5-C13-C14-C15 -54° | 9.6 |
| 5 | C1-C2-N3-N4 71°; N4-C5-C6-C7 128°; C5-C6-C9-C10 72°; C6-C9-C11-Cl12 89°; C5-C13-C14-C15 -118° | 9.6 |

## CCn1nc(C(C)(C)[C@@H](C)CCl)c(C(C)C)c1[C@H](C)CCl

| conformer | shape | relative energy (kJ/mol) |
| --- | --- | --- |
| 1 | C1-C2-N3-N4 74°; N4-C5-C6-C7 -7°; C5-C6-C9-C10 170°; C6-C9-C11-Cl12 -86°; C5-C13-C14-C15 118° | 0.0 |
| 2 | C1-C2-N3-N4 -58°; N4-C5-C6-C7 120°; C5-C6-C9-C10 53°; C6-C9-C11-Cl12 165°; C5-C13-C14-C15 124° | 2.9 |
| 3 | C1-C2-N3-N4 73°; N4-C5-C6-C7 168°; C5-C6-C9-C10 -171°; C6-C9-C11-Cl12 -71°; C5-C13-C14-C15 112° | 3.4 |
| 4 | C1-C2-N3-N4 -72°; N4-C5-C6-C7 -39°; C5-C6-C9-C10 51°; C6-C9-C11-Cl12 165°; C5-C13-C14-C15 119° | 4.3 |
| 5 | C1-C2-N3-N4 -72°; N4-C5-C6-C7 -24°; C5-C6-C9-C10 -65°; C6-C9-C11-Cl12 79°; C5-C13-C14-C15 124° | 6.6 |

## CC(=O)[C@@]1(C(C)(C)C)[C@@H]2OCN[C@H]2C[C@@H]1F

| conformer | shape | relative energy (kJ/mol) |
| --- | --- | --- |
| 1 | C1-C2-C4-C5 -93°; C2-C4-C5-C6 172° | 0.0 |
| 2 | C1-C2-C4-C5 -94°; C2-C4-C5-C6 -66° | 4.2 |
| 3 | C1-C2-C4-C5 81°; C2-C4-C5-C6 53° | 12.8 |

## CC(=O)NCNC(=O)[C@@H](C)N

| conformer | shape | relative energy (kJ/mol) |
| --- | --- | --- |
| 1 | C1-C2-N4-C5 172°; C2-N4-C5-N6 -75°; N4-C5-N6-C7 -66°; C5-N6-C7-O8 -7°; N6-C7-C9-C10 -106° | 0.0 |
| 2 | C1-C2-N4-C5 174°; C2-N4-C5-N6 -68°; N4-C5-N6-C7 -72°; C5-N6-C7-O8 -6°; N6-C7-C9-C10 89° | 7.5 |